Reaction enthalpies from bond strengths, computed (gas phase, 298.15 K, bond dissociation enthalpies in kJ/mol, machine-learned potential, ±2 kJ/mol)

C#CCCC(=N)O + hydrogen ([H][H]) → ethylacetylene (C#CCC) + N=CO
Broken: C-C in C#CCCC(=N)O 400.7, H-H in hydrogen ([H][H]) 435.4
Formed: C-H in ethylacetylene (C#CCC) 428.2, C-H in N=CO 427.9
ΔH = 836.1 - 856.1 = -20.0 kJ/mol

C1CC2CNCSC2N1 + bromine (BrBr) → BrC1NCSC2NCCC12 + hydrogen bromide (Br)
Broken: C-H in C1CC2CNCSC2N1 398.2, Br-Br in bromine (BrBr) 192.5
Formed: C-Br in BrC1NCSC2NCCC12 282.8, H-Br in hydrogen bromide (Br) 364.7
ΔH = 590.7 - 647.5 = -56.8 kJ/mol

C#Cc1csc(CN)n1 + hydrogen bromide (Br) → NBr + C#Cc1csc(C)n1
Broken: N-C in C#Cc1csc(CN)n1 305.2, Br-H in hydrogen bromide (Br) 364.7
Formed: N-Br in NBr 217.8, C-H in C#Cc1csc(C)n1 374.1
ΔH = 669.9 - 591.9 = 78.0 kJ/mol

C#CCC(Cl)Cl + water (O) → C#CCC(O)(Cl)Cl + hydrogen ([H][H])
Broken: C-H in C#CCC(Cl)Cl 401.3, O-H in water (O) 496.4
Formed: C-O in C#CCC(O)(Cl)Cl 402.0, H-H in hydrogen ([H][H]) 435.4
ΔH = 897.7 - 837.4 = 60.3 kJ/mol

CCC=CC1CCC1 + chlorine (ClCl) → CCC(Cl)=CC1CCC1 + hydrogen chloride (Cl)
Broken: C-H in CCC=CC1CCC1 453.3, Cl-Cl in chlorine (ClCl) 242.0
Formed: C-Cl in CCC(Cl)=CC1CCC1 397.8, H-Cl in hydrogen chloride (Cl) 431.1
ΔH = 695.3 - 828.9 = -133.6 kJ/mol